Conformers of c1ccc(Cc2ccc([C@H]3CO3)s2)cc1 (computed, isolated molecules, atoms numbered as in the SMILES, hydrogens last, machine-learned potential, ±0.4 kJ/mol):

conformer	shape	ΔE (kJ/mol)
1	C3-C4-C5-C6 55°; C4-C5-C6-C7 -129°; C8-C9-C10-C11 -60°	0.00
2	C3-C4-C5-C6 -90°; C4-C5-C6-C7 0°; C8-C9-C10-C11 -60°	0.13
3	C3-C4-C5-C6 -71°; C4-C5-C6-C7 129°; C8-C9-C10-C11 -58°	0.20
4	C3-C4-C5-C6 -81°; C4-C5-C6-C7 116°; C8-C9-C10-C11 -61°	0.82
5	C3-C4-C5-C6 91°; C4-C5-C6-C7 -99°; C8-C9-C10-C11 -59°	2.19